# Geometry (calculated, gas phase, Å, at the energy minimum)

## FC(F)c1csc(C(F)(F)F)c1, C6H3F5S

15
FC(F)c1csc(C(F)(F)F)c1 C6H3F5S
H 0.9366 2.2133 -1.7775
F 0.0452 3.3806 -0.4466
H -1.9332 1.9629 0.3351
C -0.3541 -1.1598 0.3277
F -0.3455 -3.0131 1.7638
F 1.9374 2.3404 -0.0749
C 0.5381 -0.2541 -0.1654
C -0.1272 -2.6221 0.5035
S -1.8537 -0.4377 0.7412
F -0.9405 -3.3504 -0.2706
H 1.5403 -0.5115 -0.4701
C -0.0108 1.0562 -0.2031
C -1.2962 1.0992 0.2554
C 0.7373 2.2446 -0.7070
F 1.1264 -2.9486 0.1884

Rotational constants (GHz): 1.692, 0.439, 0.377

## FC(F)c1csc(/N=C\NN[C@@H]2CCOC2)c1, C10H13F2N3OS

30
FC(F)c1csc(/N=C\NN[C@@H]2CCOC2)c1 C10H13F2N3OS
H 1.2757 -2.3754 0.4168
C 1.5291 -1.5119 1.0121
H -2.1339 -1.0796 -0.8496
N -1.5421 0.5485 1.1390
C -1.4604 2.0414 -1.4463
C -1.6100 -0.6460 1.7849
C -0.5017 0.0212 -1.8320
N -0.6327 -1.3668 2.1995
H -0.2901 0.0150 -2.9036
F 3.5132 -1.1464 -1.2262
H 0.1763 -0.6653 -1.3318
H -3.5122 1.3071 -1.3925
H -0.6484 0.8612 0.7776
C 0.6630 -0.9439 1.9027
H -2.9284 1.9052 0.8142
O -0.2431 1.3273 -1.3086
C 2.7900 -0.8496 0.9809
N -2.7006 0.9812 0.4661
H -1.4012 2.9380 -0.8310
H -1.6226 2.3335 -2.4912
C 2.8718 0.1922 1.8555
C 3.9022 -1.2388 0.0788
C -1.9919 -0.2675 -1.5587
S 1.4102 0.3951 2.7279
H 4.7914 -0.6242 0.2083
C -2.5318 1.0518 -0.9921
F 4.2544 -2.5396 0.2735
H -2.5139 -0.5274 -2.4763
H -2.6256 -0.9770 1.9675
H 3.7133 0.8408 2.0344

Rotational constants (GHz): 0.642, 0.285, 0.234

## FC(F)c1n[nH]c(/N=C\n2cnnn2)n1, C5H4F2N8

19
FC(F)c1n[nH]c(/N=C\n2cnnn2)n1 C5H4F2N8
H 2.3695 0.7296 2.4065
C -0.1006 -1.4723 1.7403
H -2.1549 0.4368 -3.5205
N 1.3759 -1.1688 3.3394
F -3.0577 -0.0625 -1.8128
N -0.1843 1.6175 -2.3793
C 0.6247 1.0199 -0.4066
N 0.7325 1.8831 -1.4376
H -0.6462 -1.3145 0.8292
H 1.3875 2.6391 -1.5378
N 1.5021 1.1729 0.6391
N -0.3632 0.1738 -0.6470
N -0.2777 -2.4078 2.6290
F -1.6429 -1.3656 -2.8363
C 1.6092 0.4613 1.6844
N 0.9259 -0.6707 2.1405
N 0.6611 -2.1843 3.6080
C -1.9436 -0.0700 -2.5816
C -0.8173 0.5826 -1.8567

Rotational constants (GHz): 1.049, 0.364, 0.284